## Calculated tautomers (gas phase, 298.15 K, ±0.02 eV)

| tautomer A | tautomer B | ΔH (A to B) (eV) | ΔG (A to B) (eV) | B at equilibrium (%) |
| --- | --- | --- | --- | --- |
| CC(=O)ON1CCC(O)CC1 | C=C(O)ON1CCC(O)CC1 | 0.967 | 1.003 | <1 |
| CC(=O)ON1CCC([N+](=O)[O-])CC1 | CC(=O)ON1CCC(=[N+]([O-])O)CC1 | 0.510 | 0.496 | <1 |
| CC(=O)ON1CCC([N+](=O)[O-])CC1 | C=C(O)ON1CCC([N+](=O)[O-])CC1 | 1.012 | 1.034 | <1 |
| CC(=O)ON1CCC([N+](=O)[O-])CC1 | C=C(O)ON1CCC(=[N+]([O-])O)CC1 | 1.513 | 1.533 | <1 |
| CC(C)(C)C1CCN(C(N)=O)CC1 | CC(C)(C)C1CCN(C(=N)O)CC1 | 0.638 | 0.642 | <1 |
| CC(C)(C)N1CCC(C(N)=O)CC1 | CC(C)(C)N1CCC(=C(N)O)CC1 | 1.040 | 1.075 | <1 |
| CC(C)(C)N1CCC(C(N)=O)CC1 | CC(C)(C)N1CCC(C(=N)O)CC1 | 0.617 | 0.654 | <1 |
| CC(C)(C)N1CCC([N+](=O)[O-])CC1 | CC(C)(C)N1CCC(=[N+]([O-])O)CC1 | 0.516 | 0.517 | <1 |
| CC(C)C1CCN(C(N)=O)CC1 | CC(C)C1CCN(C(=N)O)CC1 | 0.651 | 0.645 | <1 |